**Binding of pairs of molecules, calculated (gas phase, best geometry found, against the relaxed molecules far apart, from a machine-learned potential, ±0.1 kcal/mol)**

pair,interaction energy (kcal/mol)
N (ammonia) with [SiH4],-2.1
CCC=C=C[SiH3] with CF (fluoromethane),-2.3
COC(=O)C=S with CC (ethane),-2.5
C#C/C=N/CF with CBr (bromomethane),-4.0
CBC1CCC1 with Cc1ccccc1 (toluene),-4.4
C=C(C)CCC with CC(N)=O (acetamide),-4.7
[C-]#[N+]CC#N with CBr (bromomethane),-4.9
CC#CC(F)F with CC#N (acetonitrile),-5.5
C[C@@H](F)C1CC1 with CCO (ethanol),-5.5
[NH4+] (ammonium) with N#N (nitrogen),-5.8
N/N=C/C(F)F with c1ccncc1 (pyridine),-7.5
CC1=C[C@@H]1CN with Cl (hydrogen chloride),-10.5

9
N and [SiH4], interaction energy -2.1 kcal/mol
N 0.762 -1.412 -0.379
H 0.800 -1.971 0.464
H 0.225 -1.940 -1.055
H 1.707 -1.357 -0.736
Si -0.687 1.317 0.335
H 0.476 1.180 1.227
H -1.387 2.572 0.687
H -1.630 0.204 0.529
H -0.266 1.408 -1.072

21
CCC=C=C[SiH3] and CF, interaction energy -2.3 kcal/mol
C -1.998 -1.712 -0.144
C -2.012 -0.189 -0.066
C -1.270 0.440 -1.216
C -0.269 1.272 -1.083
C 0.755 2.078 -0.936
Si 2.493 1.436 -0.857
H -0.978 -2.094 -0.119
H -2.541 -2.145 0.694
H -2.462 -2.058 -1.068
H -3.046 0.163 -0.081
H -1.577 0.142 0.876
H -1.591 0.184 -2.221
H 0.563 3.145 -0.866
H 3.106 1.757 0.449
H 3.326 2.050 -1.910
H 2.470 -0.028 -1.033
C 1.062 -0.880 1.879
F -0.080 -1.063 2.641
H 1.650 -1.794 1.906
H 0.768 -0.652 0.858
H 1.632 -0.053 2.297

18
COC(=O)C=S and CC, interaction energy -2.5 kcal/mol
C -0.073 2.197 -0.673
O 0.694 1.737 0.447
C 0.002 0.988 1.319
O -1.164 0.723 1.217
C 0.914 0.539 2.424
S 0.434 -0.427 3.614
H -0.434 1.348 -1.249
H -0.920 2.785 -0.332
H 0.606 2.802 -1.262
H 1.931 0.913 2.355
C 0.438 -1.761 -0.662
C -0.937 -1.638 -1.304
H 0.974 -0.811 -0.683
H 0.356 -2.073 0.378
H 1.055 -2.492 -1.182
H -1.455 -2.596 -1.305
H -0.862 -1.306 -2.339
H -1.558 -0.927 -0.762